Isomers, computed (gas phase, 298.15 K)

**C12H17ClO (±3 kJ/mol)**

isomer: enthalpy above the lowest of these (kJ/mol)
CC(C)C[C@H](CO)c1ccc(Cl)cc1: 0
COc1ccc(C[C@H](Cl)C(C)C)cc1: 20
CC(C)(C)COCc1ccc(Cl)cc1: 28

**C15H16 (±1 kJ/mol)**

C#C[C@H]1CCC=C[C@@H]1Cc1ccccc1: 0
C#C[C@H]1CCC=C[C@H]1Cc1ccccc1: 0

**C14H17N3O3 (±4 kJ/mol)**

NC(=O)[C@H]1CCCC[C@@H]1/C(=C/c1ncccn1)C(=O)O: 0
COc1cc(COc2c[nH]c(N)c2)cc(N(C)C=O)c1: 205

**C8H14O2 (±0.8 kJ/mol)**

CC(=O)[C@H]1CCC[C@@H]1CO: 0
CC(=O)[C@H]1CCC[C@H]1CO: 5

**C12H15O2P (±1 kJ/mol)**

CP(C)/C(O)=C/C(=O)Cc1ccccc1: 0
CP(C)/C(O)=C\C(=O)Cc1ccccc1: 42

**C7H7N (±1.5 kJ/mol)**

N=Cc1ccccc1: 0
C#CC/N=C\C#CC: 367

**C8H8N2O3 (±2 kJ/mol)**

CC(=O)N(C(=O)O)c1ccncc1: 0
O=CN[C@H](C(=O)O)c1ccncc1: 30
C#CC[C@H]1C(=O)NC(=O)[C@@H]1C(N)=O: 81
CC#C[C@H]1C(=O)NC(=O)[C@@H]1C(N)=O: 84
NC(=O)[C@H]1C(=O)N[C@@H]1c1ccco1: 112
C#C[C@H]1C(=O)NC(=O)[C@@H]1NC(C)=O: 125
N#CC[C@H]1C(=O)NC(=O)[C@@H]1[C@H]1CO1: 131
O=C(O)N(c1ccncc1)[C@H]1CO1: 164

**C18H24N2O3 (±1.4 kJ/mol)**

O=C(N[C@H]1CO[C@H]2CC[C@@H]([C@@H](O)C3CCC3)[C@H]12)c1cccnc1: 0
O=C(N[C@H]1CO[C@H]2CC[C@H]([C@H](O)C3CCC3)[C@H]12)c1cccnc1: 7
O=C(N[C@H]1CO[C@H]2CC[C@@H]([C@H](O)C3CCC3)[C@H]12)c1cccnc1: 7
O=C(N[C@H]1CO[C@H]2CC[C@H]([C@@H](O)C3CCC3)[C@H]12)c1cccnc1: 13